Reaction enthalpies from bond strengths (calculated, isolated molecules, 298.15 K, bond dissociation enthalpies in kJ/mol, machine-learned potential, ±3 kJ/mol):

CC(=O)c1cccc(C(=O)OCN)c1 + hydrogen chloride, Cl → CC(=O)c1cccc(C(=O)OC(N)Cl)c1 + hydrogen, [H][H]; broken C-H in CC(=O)c1cccc(C(=O)OCN)c1 412.5, Cl-H in hydrogen chloride, Cl 431.1; formed C-Cl in CC(=O)c1cccc(C(=O)OC(N)Cl)c1 342.9, H-H in hydrogen, [H][H] 435.4; ΔH 843.6 - 778.3 = 65.3 kJ/mol